**Conformers (calculated, gas phase, atoms numbered as in the SMILES, hydrogens last, machine-learned potential, ±0.1 kcal/mol)**

**CS[C@H]1CCC=C[C@@H]1[C@H]1CO1**

conformer	shape	relative energy (kcal/mol)
1	C1-S2-C3-C4 161°; C7-C8-C9-C10 91°	0.00
2	C1-S2-C3-C4 75°; C7-C8-C9-C10 -31°	0.05
3	C1-S2-C3-C4 71°; C7-C8-C9-C10 94°	0.14
4	C1-S2-C3-C4 65°; C7-C8-C9-C10 -30°	0.77
5	C1-S2-C3-C4 -75°; C7-C8-C9-C10 75°	0.97

**CS[C@H]1CCC=C[C@@H]1[C@@H]1CO1**

conformer	shape	relative energy (kcal/mol)
1	C1-S2-C3-C4 73°; C7-C8-C9-C10 136°	0.00
2	C1-S2-C3-C4 -58°; C7-C8-C9-C10 140°	0.37
3	C1-S2-C3-C4 143°; C7-C8-C9-C10 138°	0.83
4	C1-S2-C3-C4 67°; C7-C8-C9-C10 16°	1.29
5	C1-S2-C3-C4 64°; C7-C8-C9-C10 141°	1.31

**c1ccc(O[C@H]2CC[C@@H]2c2ccccc2)cc1**

conformer	shape	relative energy (kcal/mol)
1	C3-C4-O5-C6 4°; C4-O5-C6-C7 174°; C8-C9-C10-C11 -46°	0.00
2	C3-C4-O5-C6 -3°; C4-O5-C6-C7 78°; C8-C9-C10-C11 -147°	0.54
3	C3-C4-O5-C6 -3°; C4-O5-C6-C7 78°; C8-C9-C10-C11 133°	0.84

**CCO[C@]12CCO[C@H](C#N)[C@@H]1C[C@](F)(Cl)N2**

conformer	shape	relative energy (kcal/mol)
1	C1-C2-O3-C4 -177°; C2-O3-C4-C5 -71°; O3 on C4 axial; N16 on C4 equatorial; C9 on C8 axial; C12 on C11 equatorial	0.00
2	C1-C2-O3-C4 -165°; C2-O3-C4-C5 -67°; O3 on C4 axial; N16 on C4 equatorial; C9 on C8 axial; C12 on C11 equatorial	2.17
3	C1-C2-O3-C4 -62°; C2-O3-C4-C5 -49°; O3 on C4 axial; N16 on C4 equatorial; C9 on C8 axial; C12 on C11 equatorial	2.34
4	C1-C2-O3-C4 66°; C2-O3-C4-C5 -96°; O3 on C4 axial; N16 on C4 equatorial; C9 on C8 axial; C12 on C11 equatorial	3.08
5	C1-C2-O3-C4 69°; C2-O3-C4-C5 -99°; O3 on C4 axial; N16 on C4 equatorial; C9 on C8 axial; C12 on C11 equatorial	4.49

**N#CCO[SiH2]c1ccc(F)cc1**

conformer	shape	relative energy (kcal/mol)
1	C2-C3-O4-Si5 -56°; C3-O4-Si5-C6 -42°; O4-Si5-C6-C7 -82°	0.00
2	C2-C3-O4-Si5 99°; C3-O4-Si5-C6 -53°; O4-Si5-C6-C7 -52°	0.59
3	C2-C3-O4-Si5 -65°; C3-O4-Si5-C6 109°; O4-Si5-C6-C7 -71°	0.92
4	C2-C3-O4-Si5 -71°; C3-O4-Si5-C6 -170°; O4-Si5-C6-C7 80°	1.42
5	C2-C3-O4-Si5 70°; C3-O4-Si5-C6 -179°; O4-Si5-C6-C7 -125°	1.60

**CC(C)CC(=O)[C@H](O)C(C)(C)C**

conformer	shape	relative energy (kcal/mol)
1	C1-C2-C4-C5 -169°; C2-C4-C5-O6 22°; C4-C5-C7-O8 -146°; C5-C7-O8-H23 -25°; C5-C7-C9-C10 -59°; hydrogen bond O8-H···O6 2.05 Å	0.00
2	C1-C2-C4-C5 -66°; C2-C4-C5-O6 -39°; C4-C5-C7-O8 -166°; C5-C7-O8-H23 -9°; C5-C7-C9-C10 55°; hydrogen bond O8-H···O6 1.94 Å	0.09
3	C1-C2-C4-C5 -170°; C2-C4-C5-O6 -90°; C4-C5-C7-O8 -145°; C5-C7-O8-H23 -26°; C5-C7-C9-C10 65°; hydrogen bond O8-H···O6 2.07 Å	0.81
4	C1-C2-C4-C5 -57°; C2-C4-C5-O6 -75°; C4-C5-C7-O8 -149°; C5-C7-O8-H23 -24°; C5-C7-C9-C10 63°; hydrogen bond O8-H···O6 2.04 Å	1.18
5	C1-C2-C4-C5 -68°; C2-C4-C5-O6 -19°; C4-C5-C7-O8 22°; C5-C7-O8-H23 74°; C5-C7-C9-C10 -60°	2.62